**Computed geometry and vibrations of C=C[C@@H]1CCCO[C@H]1C(=O)c1ccc(NN)c(N)c1, C14H19N3O2 (gas phase, Å, at the energy minimum)**

38
C=C[C@@H]1CCCO[C@H]1C(=O)c1ccc(NN)c(N)c1 C14H19N3O2
H 0.657 -0.622 4.845
C 0.826 -1.462 3.020
H -1.501 -0.280 -1.486
C 1.163 1.609 -1.593
H 1.605 -3.663 3.951
O -1.390 1.413 1.021
H 2.110 1.363 -2.067
N 2.221 -4.814 2.439
H 0.382 -1.632 -0.824
H -1.383 1.374 -3.827
C -3.414 1.755 -3.512
C -0.822 3.102 -1.548
C -0.041 -0.515 0.964
C 1.156 -2.610 0.914
H 3.046 -4.745 1.859
H -1.320 3.951 -2.016
H -0.714 3.328 -0.486
H 1.213 3.722 -1.947
H 1.339 1.720 -0.515
C -1.706 1.853 -1.690
C 0.557 2.877 -2.160
H 1.553 -3.441 0.349
H 1.954 -1.627 4.690
H -4.203 2.013 -2.816
C 1.318 -2.570 2.295
C -2.150 1.639 -3.107
H -3.693 1.595 -4.543
C -0.947 0.618 -1.196
C 0.146 -0.465 2.353
H 1.443 -5.078 1.841
C 0.483 -1.588 0.249
H -0.257 0.380 2.897
O 0.317 0.488 -1.830
H -2.589 1.977 -1.061
N 0.993 -1.471 4.418
N 1.984 -3.553 3.022
H 0.487 2.782 -3.245
C -0.822 0.579 0.338

Vibrational wavenumbers, cm⁻¹: 22, 35, 65, 73, 94, 113, 141, 153, 181, 206, 223, 238, 245, 295, 319, 328, 333, 348, 374, 389, 404, 456, 467, 482, 521, 545, 559, 583, 618, 662, 687, 704, 724, 745, 786, 810, 822, 839, 851, 870, 901, 908, 924, 935, 938, 951, 960, 973, 1014, 1028, 1042, 1065, 1081, 1098, 1118, 1156, 1158, 1177, 1193, 1209, 1233, 1246, 1275, 1292, 1309, 1317, 1323, 1329, 1331, 1333, 1357, 1372, 1381, 1384, 1392, 1413, 1465, 1473, 1489, 1500, 1505, 1515, 1555, 1634, 1642, 1671, 1689, 1691, 1720, 2986, 3040, 3042, 3050, 3078, 3087, 3101, 3110, 3139, 3156, 3182, 3198, 3226, 3232, 3448, 3517, 3557, 3566, 3624
Zero-point energy: 845.2 kJ/mol
Entropy at 298.15 K (vibrations below 60 cm^-1 counted as 60): 564.7 J/(mol K)
Rotational constants (GHz): 0.881, 0.175, 0.167